# Deprotonation enthalpies of CC=NCC(=O)OC, calculated (isolated molecules, 298.15 K, machine-learned potential, ±0.02 eV)

ion formed	atom	deprotonation enthalpy (eV)
CC=N[CH-]C(=O)OC	C	15.593